## Computed vibrations (gas phase, harmonic)

### Nc1ccc([C@@H]2C(=O)OC[C@@H]2C2CCC2)cc1, C14H17NO2

Vibrational wavenumbers, cm⁻¹: 42, 51, 63, 88, 123, 137, 155, 176, 215, 261, 274, 279, 350, 364, 394, 415, 423, 494, 528, 570, 605, 628, 640, 652, 717, 732, 744, 783, 790, 828, 830, 836, 866, 905, 922, 940, 945, 954, 962, 972, 981, 999, 1035, 1043, 1062, 1090, 1097, 1120, 1147, 1166, 1186, 1204, 1206, 1221, 1228, 1246, 1258, 1260, 1262, 1275, 1288, 1299, 1307, 1325, 1330, 1356, 1368, 1401, 1418, 1471, 1481, 1490, 1516, 1527, 1562, 1632, 1658, 1676, 1842, 3012, 3033, 3043, 3049, 3053, 3065, 3069, 3110, 3123, 3128, 3134, 3160, 3173, 3180, 3204, 3566, 3668
Zero-point energy: 180.8 kcal/mol
Entropy at 298.15 K (vibrations below 60 cm^-1 counted as 60): 511.4 J/(mol K)
Rotational constants (GHz): 0.683, 0.369, 0.279

### Nc1ccc([C@@H]2C(=O)OC[C@H]2[SiH3])cc1, C10H13NO2Si

Vibrational wavenumbers, cm⁻¹: 30, 47, 64, 115, 122, 135, 184, 197, 268, 279, 297, 368, 378, 415, 422, 507, 527, 548, 610, 635, 648, 653, 664, 713, 737, 818, 826, 827, 849, 866, 918, 940, 950, 960, 962, 963, 968, 1034, 1057, 1072, 1091, 1098, 1146, 1161, 1188, 1202, 1225, 1243, 1296, 1303, 1309, 1331, 1357, 1373, 1402, 1474, 1527, 1563, 1635, 1658, 1677, 1846, 2241, 2251, 2271, 3010, 3032, 3042, 3132, 3165, 3167, 3182, 3185, 3567, 3669
Zero-point energy: 132.4 kcal/mol
Entropy at 298.15 K (vibrations below 60 cm^-1 counted as 60): 486.4 J/(mol K)
Rotational constants (GHz): 1.014, 0.391, 0.315

### Nc1ccc([C@@H]2C(=O)OC[C@H]2c2cccs2)cc1, C14H13NO2S

Vibrational wavenumbers, cm⁻¹: 22, 31, 35, 66, 84, 130, 159, 185, 222, 249, 280, 296, 335, 380, 386, 414, 432, 505, 517, 564, 566, 607, 613, 640, 646, 652, 708, 710, 734, 742, 780, 825, 828, 837, 844, 868, 873, 917, 925, 947, 956, 970, 1035, 1060, 1072, 1089, 1096, 1100, 1102, 1147, 1157, 1199, 1204, 1220, 1229, 1236, 1276, 1306, 1308, 1329, 1340, 1358, 1372, 1390, 1420, 1473, 1488, 1526, 1563, 1584, 1634, 1658, 1676, 1850, 3019, 3044, 3055, 3137, 3164, 3171, 3181, 3192, 3210, 3226, 3256, 3565, 3666
Zero-point energy: 152.8 kcal/mol
Entropy at 298.15 K (vibrations below 60 cm^-1 counted as 60): 524.7 J/(mol K)
Rotational constants (GHz): 0.499, 0.308, 0.210

### Nc1ccc([C@@H]2COC(=O)[C@H]2[C@H]2CO2)cc1, C12H13NO3

Vibrational wavenumbers, cm⁻¹: 34, 44, 62, 77, 131, 157, 194, 224, 238, 283, 287, 364, 385, 394, 418, 479, 512, 556, 561, 596, 618, 651, 661, 724, 740, 800, 818, 832, 844, 863, 895, 905, 946, 954, 973, 993, 1033, 1060, 1079, 1092, 1107, 1115, 1125, 1147, 1170, 1185, 1194, 1202, 1211, 1235, 1255, 1288, 1310, 1319, 1338, 1357, 1375, 1382, 1416, 1444, 1477, 1530, 1532, 1562, 1633, 1658, 1677, 1842, 3031, 3054, 3064, 3121, 3130, 3138, 3162, 3170, 3181, 3186, 3243, 3570, 3674
Zero-point energy: 147.7 kcal/mol
Entropy at 298.15 K (vibrations below 60 cm^-1 counted as 60): 492.2 J/(mol K)
Rotational constants (GHz): 1.126, 0.295, 0.261

### Nc1ccc([C@@H]2COC(=O)[C@@H]2F)cc1, C10H10FNO2

Vibrational wavenumbers, cm⁻¹: 46, 62, 74, 148, 182, 225, 243, 283, 291, 304, 376, 401, 419, 494, 536, 576, 612, 644, 684, 698, 738, 750, 821, 831, 844, 860, 900, 941, 953, 975, 1004, 1034, 1059, 1078, 1104, 1138, 1149, 1203, 1205, 1228, 1239, 1273, 1313, 1322, 1329, 1358, 1364, 1381, 1413, 1477, 1527, 1563, 1632, 1658, 1677, 1859, 3042, 3080, 3141, 3150, 3167, 3176, 3184, 3205, 3572, 3676
Zero-point energy: 118.5 kcal/mol
Entropy at 298.15 K (vibrations below 60 cm^-1 counted as 60): 451.8 J/(mol K)
Rotational constants (GHz): 2.164, 0.335, 0.323

### O=C(O)[C@@H]1C(=O)OC[C@@H]1O, C5H6O5

Vibrational wavenumbers, cm⁻¹: 87, 99, 191, 213, 246, 360, 396, 447, 496, 558, 615, 643, 692, 758, 800, 812, 883, 904, 990, 1005, 1020, 1073, 1166, 1215, 1235, 1244, 1269, 1282, 1326, 1371, 1417, 1437, 1458, 1513, 1800, 1834, 3046, 3074, 3089, 3170, 3490, 3767
Zero-point energy: 75.0 kcal/mol
Entropy at 298.15 K (vibrations below 60 cm^-1 counted as 60): 377.1 J/(mol K)
Rotational constants (GHz): 1.955, 1.428, 0.914